# Reaction enthalpies from bond strengths (calculated, isolated molecules, 298.15 K, bond dissociation enthalpies in kcal/mol, from a machine-learned potential, ±0.6 kcal/mol)

C=Cc1cccc(C(=O)NCCN)c1 + hydrogen bromide, Br -> NCCBr + C=Cc1cccc(C(N)=O)c1: ΔH 1.4 kcal/mol
  broken: C-N in C=Cc1cccc(C(=O)NCCN)c1 96.9, Br-H in hydrogen bromide, Br 87.2
  formed: C-Br in NCCBr 72.3, N-H in C=Cc1cccc(C(N)=O)c1 110.4